**Bond lengths and angles of OB(O)[C@H]1C[C@H]1CCl, calculated (isolated molecules, atoms numbered as in the SMILES, hydrogens last)**

bond: length (Å)
O1-B2: 1.369
B2-O3: 1.364
B2-C4: 1.553
C4-C5: 1.522
C5-C6: 1.483
C6-C7: 1.494
C7-Cl8: 1.795
C6-C4: 1.528

angle: value (degrees)
O1-B2-O3: 117.0
O1-B2-C4: 122.8
O3-B2-C4: 120.1
B2-C4-C5: 119.8
B2-C4-C6: 123.6
C5-C4-C6: 58.2
C4-C5-C6: 61.1
C5-C6-C7: 120.3
C5-C6-C4: 60.7
C7-C6-C4: 120.5
C6-C7-Cl8: 110.2